# Conformers (calculated, gas phase, atoms numbered as in the SMILES, hydrogens last, from a machine-learned potential, ±0.4 kJ/mol)

## C#CCC(=C)CO/C=C\CCl

| conformer | shape | energy above the lowest (kJ/mol) |
| --- | --- | --- |
| 1 | C2-C3-C4-C5 3°; C3-C4-C6-O7 -51°; C4-C6-O7-C8 -66°; C6-O7-C8-C9 159°; C8-C9-C10-Cl11 -100° | 0.00 |
| 2 | C2-C3-C4-C5 -1°; C3-C4-C6-O7 -55°; C4-C6-O7-C8 -68°; C6-O7-C8-C9 -176°; C8-C9-C10-Cl11 113° | 2.84 |
| 3 | C2-C3-C4-C5 122°; C3-C4-C6-O7 -52°; C4-C6-O7-C8 -68°; C6-O7-C8-C9 166°; C8-C9-C10-Cl11 109° | 3.90 |
| 4 | C2-C3-C4-C5 -124°; C3-C4-C6-O7 175°; C4-C6-O7-C8 -78°; C6-O7-C8-C9 164°; C8-C9-C10-Cl11 -103° | 4.16 |

## Cc1ccc(Cl)cc1CCN[C@H](B(O)O)c1cc[nH]c1

| conformer | shape | energy above the lowest (kJ/mol) |
| --- | --- | --- |
| 1 | C7-C8-C9-C10 -92°; C8-C9-C10-N11 -175°; C9-C10-N11-C12 -177°; C10-N11-C12-B13 79°; N11-C12-B13-O14 22°; hydrogen bond O14-H···N11 2.18 Å | 0.00 |
| 2 | C7-C8-C9-C10 -89°; C8-C9-C10-N11 -177°; C9-C10-N11-C12 -74°; C10-N11-C12-B13 -145°; N11-C12-B13-O14 30°; hydrogen bond N11-H···O14 2.27 Å | 1.40 |
| 3 | C7-C8-C9-C10 -92°; C8-C9-C10-N11 -175°; C9-C10-N11-C12 176°; C10-N11-C12-B13 -82°; N11-C12-B13-O14 164°; hydrogen bond O15-H···N11 2.12 Å | 2.10 |
| 4 | C7-C8-C9-C10 -95°; C8-C9-C10-N11 64°; C9-C10-N11-C12 -155°; C10-N11-C12-B13 177°; N11-C12-B13-O14 160°; hydrogen bond O15-H···N11 2.22 Å | 3.90 |
| 5 | C7-C8-C9-C10 74°; C8-C9-C10-N11 66°; C9-C10-N11-C12 73°; C10-N11-C12-B13 -163°; N11-C12-B13-O14 -4° | 27.01 |

## Cc1cc(N)c(N(C)COC(=O)c2nn[nH]n2)cc1P(C)C

| conformer | shape | energy above the lowest (kJ/mol) |
| --- | --- | --- |
| 1 | C3-C4-N5-H27 -155°; C4-C6-N7-C8 80°; C6-N7-C9-O10 -74°; N7-C9-O10-C11 -135°; C9-O10-C11-O12 -2° | 0.00 |
| 2 | C3-C4-N5-H27 143°; C4-C6-N7-C8 -65°; C6-N7-C9-O10 -81°; N7-C9-O10-C11 -104°; C9-O10-C11-O12 -8° | 9.03 |
| 3 | C3-C4-N5-H27 -155°; C4-C6-N7-C8 -157°; C6-N7-C9-O10 -120°; N7-C9-O10-C11 -93°; C9-O10-C11-O12 -1° | 11.23 |
| 4 | C3-C4-N5-H27 161°; C4-C6-N7-C8 -147°; C6-N7-C9-O10 -106°; N7-C9-O10-C11 -81°; C9-O10-C11-O12 -7° | 12.61 |
| 5 | C3-C4-N5-H27 -27°; C4-C6-N7-C8 -71°; C6-N7-C9-O10 -83°; N7-C9-O10-C11 113°; C9-O10-C11-O12 11° | 13.70 |

## N#Cc1cncnc1[C@H](N)CNCc1cc2nccnc2s1

| conformer | shape | energy above the lowest (kJ/mol) |
| --- | --- | --- |
| 1 | N7-C8-C9-N10 30°; C8-C9-N10-H26 -41°; C8-C9-C11-N12 -176°; C9-C11-N12-C13 -175°; C11-N12-C13-C14 54° | 0.00 |
| 2 | N7-C8-C9-N10 -121°; C8-C9-N10-H26 -64°; C8-C9-C11-N12 -52°; C9-C11-N12-C13 159°; C11-N12-C13-C14 -73° | 2.33 |
| 3 | N7-C8-C9-N10 -145°; C8-C9-N10-H26 -75°; C8-C9-C11-N12 62°; C9-C11-N12-C13 -165°; C11-N12-C13-C14 72° | 3.66 |
| 4 | N7-C8-C9-N10 96°; C8-C9-N10-H26 69°; C8-C9-C11-N12 -54°; C9-C11-N12-C13 -154°; C11-N12-C13-C14 75° | 4.47 |
| 5 | N7-C8-C9-N10 -125°; C8-C9-N10-H26 60°; C8-C9-C11-N12 -40°; C9-C11-N12-C13 -73°; C11-N12-C13-C14 178° | 9.03 |

## CCNc1cccc(CN)c1

| conformer | shape | energy above the lowest (kJ/mol) |
| --- | --- | --- |
| 1 | C1-C2-N3-C4 173°; C2-N3-C4-C5 -163°; C7-C8-C9-N10 -90°; C8-C9-N10-H23 -58° | 0.00 |
| 2 | C1-C2-N3-C4 -173°; C2-N3-C4-C5 -19°; C7-C8-C9-N10 -88°; C8-C9-N10-H23 -57° | 0.15 |
| 3 | C1-C2-N3-C4 -171°; C2-N3-C4-C5 -19°; C7-C8-C9-N10 -149°; C8-C9-N10-H23 65° | 0.30 |
| 4 | C1-C2-N3-C4 -172°; C2-N3-C4-C5 -19°; C7-C8-C9-N10 43°; C8-C9-N10-H23 64° | 1.87 |
| 5 | C1-C2-N3-C4 -65°; C2-N3-C4-C5 159°; C7-C8-C9-N10 90°; C8-C9-N10-H23 -58° | 2.10 |

## CS[C@H]1C[C@H](C=O)CCC1=O

| conformer | shape | energy above the lowest (kJ/mol) |
| --- | --- | --- |
| 1 | C1-S2-C3-C4 172°; C4-C5-C6-O7 -2° | 0.00 |
| 2 | C1-S2-C3-C4 173°; C4-C5-C6-O7 -122° | 0.50 |
| 3 | C1-S2-C3-C4 77°; C4-C5-C6-O7 2° | 9.61 |
| 4 | C1-S2-C3-C4 82°; C4-C5-C6-O7 -124° | 10.31 |
| 5 | C1-S2-C3-C4 -64°; C4-C5-C6-O7 2° | 12.17 |